# Reaction thermochemistry, computed (isolated molecules, 298.15 K, machine-learned potential, ±0.04 eV)

reaction	type	heat of reaction (eV)
COC(O)(CC(F)(F)F)c1cccc(C(=O)O)c1 ⇌ O=C(O)c1cccc(C(=O)CC(F)(F)F)c1 + CO	reverse of the addition of methanol to the carbonyl group	0.358
O=C(O)c1cccc(C(O)(O)CCl)c1 ⇌ O=C(O)c1cccc(C(=O)CCl)c1 + O	reverse of the hydration of the carbonyl group	0.310
CNC(=O)c1cccc(C(=O)CS)c1 + O ⇌ O=C(O)c1cccc(C(=O)CS)c1 + CN	reverse of the condensation of the acid with methylamine	0.265
O=C(Cc1ccccc1)c1ccc(Cl)c(C(=O)O)c1 + Cl ⇌ O=C(O)c1cccc(C(=O)Cc2ccccc2)c1 + ClCl	reverse of the chlorination of the aromatic ring	1.029
O=CCC(=O)c1cc(C(=O)O)ccc1[N+](=O)[O-] + O ⇌ O=CCC(=O)c1cccc(C(=O)O)c1 + O[N+](=O)[O-]	reverse of the nitration of the aromatic ring with nitric acid	0.984
Cc1cccc(C(=O)CC=O)c1 + FC(F)F ⇌ O=CCC(=O)c1cccc(C(F)(F)F)c1 + C	reverse of the exchange of groups with methane	-0.172